Computed reaction enthalpies from bond strengths (gas phase, 298.15 K, bond dissociation enthalpies in kJ/mol, ±2 kJ/mol)

CC(C)(C)c1cocn1 + hydrogen ([H][H]) → c1cocn1 + isobutane (CC(C)C); broken C-C in CC(C)(C)c1cocn1 455.2, H-H in hydrogen ([H][H]) 435.4; formed C-H in c1cocn1 498.6, C-H in isobutane (CC(C)C) 404.9; ΔH 890.6 - 903.5 = -12.9 kJ/mol

C#CC(C)O + ammonia (N) → C#CC(O)CN + hydrogen ([H][H]); broken C-H in C#CC(C)O 432.8, N-H in ammonia (N) 448.6; formed C-N in C#CC(O)CN 376.1, H-H in hydrogen ([H][H]) 435.4; ΔH 881.4 - 811.5 = 69.9 kJ/mol

C#CN1C=CC=CC1 + hydrogen ([H][H]) → acetylene (C#C) + C1=CCNC=C1; broken C-N in C#CN1C=CC=CC1 394.2, H-H in hydrogen ([H][H]) 435.4; formed C-H in acetylene (C#C) 557.2, N-H in C1=CCNC=C1 318.6; ΔH 829.6 - 875.8 = -46.2 kJ/mol

CC(=O)NCN=CCO + methane (C) → acetone (CC(C)=O) + NCN=CCO; broken C-N in CC(=O)NCN=CCO 402.3, C-H in methane (C) 438.0; formed C-C in acetone (CC(C)=O) 352.2, N-H in NCN=CCO 421.6; ΔH 840.3 - 773.8 = 66.5 kJ/mol